Bond dissociation enthalpies of C=CCNC=Cc1ccncc1 (computed, isolated molecules, 298.15 K, machine-learned potential, ±2 kJ/mol):

bond	radicals formed	bond dissociation enthalpy (kJ/mol)
C-C	vinyl radical ([CH]=C) + [CH2]NC=Cc1ccncc1	381.9
C-N	allyl radical ([CH2]C=C) + [NH]C=Cc1ccncc1	224.3
C-N	C=CC[NH] + [CH]=Cc1ccncc1	425.9
C-C	[CH]=CNCC=C + [c]1ccncc1	496.0
C-H	[CH]=CCNC=Cc1ccncc1 + hydrogen atom ([H])	468.4
C-H	C=[C]CNC=Cc1ccncc1 + hydrogen atom ([H])	454.3
C-H	C=C[CH]NC=Cc1ccncc1 + hydrogen atom ([H])	324.3
N-H	C=CC[N]C=Cc1ccncc1 + hydrogen atom ([H])	345.3
C-H	C=CCN[C]=Cc1ccncc1 + hydrogen atom ([H])	443.6
C-H	C=CCNC=[C]c1ccncc1 + hydrogen atom ([H])	449.3
C-H	C=CCNC=Cc1[c]cncc1 + hydrogen atom ([H])	464.1
C-H	C=CCNC=Cc1c[c]ncc1 + hydrogen atom ([H])	448.0